## Heats of reaction, calculated (gas phase, 298.15 K, ±0.7 kcal/mol)

reaction: type; reaction enthalpy (kcal/mol)
CCc1c[nH]nn1 + ClCl ⇌ CCc1nn[nH]c1Cl + Cl: chlorination of the aromatic ring; -25.2
CS(=O)(=O)C1CC([N+](=O)[O-])CCC1=O + C#N ⇌ CS(=O)(=O)C1CC([N+](=O)[O-])CCC1(O)C#N: addition of hydrogen cyanide to the carbonyl group; -13.6